Bonds broken and formed, calculated (isolated molecules, 298.15 K, bond dissociation enthalpies in kcal/mol, from a machine-learned potential, ±0.5 kcal/mol):

CC=NOC(=O)C[Si](C)(C)C + Br → C[Si](C)(C)CC(=O)Br + CC=NO; broken C-O in CC=NOC(=O)C[Si](C)(C)C 73.1, Br-H in Br 87.2; formed C-Br in C[Si](C)(C)CC(=O)Br 69.9, O-H in CC=NO 84.5; ΔH 160.3 - 154.4 = 5.9 kcal/mol

CCC(=O)ON=Cc1ccc(F)cc1 + ClCl → O=C(CCCl)ON=Cc1ccc(F)cc1 + Cl; broken C-H in CCC(=O)ON=Cc1ccc(F)cc1 102.0, Cl-Cl in ClCl 57.8; formed C-Cl in O=C(CCCl)ON=Cc1ccc(F)cc1 84.2, H-Cl in Cl 103.0; ΔH 159.8 - 187.2 = -27.4 kcal/mol

CCC=NOC(=O)CC(=O)O + N → CN + CC=NOC(=O)CC(=O)O; broken C-C in CCC=NOC(=O)CC(=O)O 77.3, N-H in N 107.2; formed C-N in CN 84.2, C-H in CC=NOC(=O)CC(=O)O 89.4; ΔH 184.5 - 173.6 = 10.9 kcal/mol